Calculated enthalpies of isomers (gas phase, 298.15 K):

C11H12ClNO (±0.03 eV):

isomer: ΔH relative to the lowest isomer listed (eV)
- O=C(NCC1CC1)c1cccc(Cl)c1: 0.521
- O=C(NCCl)c1cccc(C2CC2)c1: 0.440
- CC(=O)NC/C=C/c1cccc(Cl)c1: 0.082
- CC(=O)Nc1cccc(/C=C/CCl)c1: 0.000

C8H11NO2 (±0.009 eV):

- CC[C@H]1C=C[C@H]([N+](=O)[O-])C=C1: 0.014
- CC[C@H]1C=C[C@@H]([N+](=O)[O-])C=C1: 0.000

C9H19N (±0.02 eV):

- C=CC[C@@H](N)CC(C)(C)C: 0.668
- CC(C)C/N=C/C(C)(C)C: 0.374
- CC(C)[C@@H]1CCC[C@H]1CN: 0.115
- CC(C)(C)[C@@H]1CC[C@@H](N)C1: 0.000

C7H13ClN2O2S (±0.01 eV):

- C=C[C@@H]1CN[C@H](Cl)C[C@H]1S(N)(=O)=O: 0.196
- C=C[C@@H]1CN[C@@H](Cl)C[C@H]1S(N)(=O)=O: 0.152
- C=C[C@@H]1CN[C@H](Cl)C[C@@H]1S(N)(=O)=O: 0.142
- C=C[C@@H]1CN[C@@H](Cl)C[C@@H]1S(N)(=O)=O: 0.000

C2H5NO2S2 (±0.014 eV):

- O=[N+]([O-])CSCS: 2.747
- CSSC[N+](=O)[O-]: 2.547
- CSN(S)C(=O)O: 0.136
- O=C(O)[C@@H](S)NS: 0.000

C11H16OS (±0.01 eV):

- OCC[C@@H]1CC[C@@H](c2cccs2)C1: 0.003
- OCC[C@@H]1CC[C@H](c2cccs2)C1: 0.000